# Computed enthalpies of isomers of C9H17NOS2 (isolated molecules, 298.15 K, from a machine-learned potential, ±1 kJ/mol)

isomer: ΔH relative to the lowest isomer listed (kJ/mol)
- CCO[C@H]1SCS[C@@H]2CNCC[C@H]21: 0
- CCO[C@H]1SCS[C@@H]2CNCC[C@@H]21: 6
- CCO[C@H]1SCS[C@H]2CNCC[C@H]12: 9
- CCO[C@H]1SCS[C@H]2CNCC[C@@H]12: 11